Conformers (calculated, gas phase, atoms numbered as in the SMILES, hydrogens last, machine-learned potential, ±0.1 kcal/mol):

CC#C[C@H]1C=CCC[C@H]1C1CCC1:

conformer,shape,relative energy (kcal/mol)
1,C8-C9-C10-C11 -69°,0.00
2,C8-C9-C10-C11 -160°,1.36
3,C8-C9-C10-C11 -68°,1.71
4,C8-C9-C10-C11 50°,2.78
5,C8-C9-C10-C11 -52°,3.52

CC#C[C@H]1C=CCC[C@@H]1C1CCC1:

conformer,shape,relative energy (kcal/mol)
1,C8-C9-C10-C11 167°,0.00
2,C8-C9-C10-C11 63°,0.26
3,C8-C9-C10-C11 56°,0.87
4,C8-C9-C10-C11 164°,1.54
5,C8-C9-C10-C11 -166°,1.89

CC#C[C@H]1C=CCC[C@H]1Cc1ccccc1:

conformer,shape,relative energy (kcal/mol)
1,C8-C9-C10-C11 -177°; C9-C10-C11-C12 -102°,0.00
2,C8-C9-C10-C11 -68°; C9-C10-C11-C12 103°,0.71
3,C8-C9-C10-C11 -60°; C9-C10-C11-C12 -67°,1.20
4,C8-C9-C10-C11 -61°; C9-C10-C11-C12 -67°,1.23

CC#C[C@H]1C=CCC[C@@H]1Cc1ccccc1:

conformer,shape,relative energy (kcal/mol)
1,C8-C9-C10-C11 67°; C9-C10-C11-C12 73°,0.00
2,C8-C9-C10-C11 66°; C9-C10-C11-C12 -104°,0.01
3,C8-C9-C10-C11 64°; C9-C10-C11-C12 -108°,0.03
4,C8-C9-C10-C11 -63°; C9-C10-C11-C12 -90°,0.05
5,C8-C9-C10-C11 -63°; C9-C10-C11-C12 -91°,0.06

CC#C[C@H]1C=CCC[C@H]1N(C)C:

conformer,shape,relative energy (kcal/mol)
1,C8-C9-N10-C11 -66°,0.00
2,C8-C9-N10-C11 52°,0.41
3,C8-C9-N10-C11 -177°,0.43
4,C8-C9-N10-C11 -85°,0.87

CC#C[C@H]1C=CCC[C@@H]1[N+](=O)[O-]:

conformer,shape,relative energy (kcal/mol)
1,C8-C9-N10-O11 108°,0.00
2,C8-C9-N10-O11 -122°,0.83